# Calculated bond lengths and angles (gas phase, atoms numbered as in the SMILES, hydrogens last)

## Nc1cocc1C=O

| bond | length (Å) |
| --- | --- |
| N1-C2 | 1.400 |
| C2:C3 | 1.357 |
| C3:O4 | 1.374 |
| O4:C5 | 1.339 |
| C5:C6 | 1.364 |
| C6-C7 | 1.460 |
| C7=O8 | 1.213 |
| C6:C2 | 1.441 |

| angle | value (degrees) |
| --- | --- |
| N1-C2-C3 | 128.8 |
| N1-C2-C6 | 125.2 |
| C3-C2-C6 | 105.9 |
| C2-C3-O4 | 110.2 |
| C3-O4-C5 | 107.1 |
| O4-C5-C6 | 111.0 |
| C5-C6-C7 | 126.1 |
| C5-C6-C2 | 105.8 |
| C7-C6-C2 | 128.1 |
| C6-C7-O8 | 124.1 |

## CC(C)(C)c1nncc2ccccc12

| bond | length (Å) |
| --- | --- |
| C1-C2 | 1.530 |
| C2-C3 | 1.535 |
| C2-C4 | 1.535 |
| C2-C5 | 1.530 |
| C5:N6 | 1.313 |
| N6:N7 | 1.365 |
| N7:C8 | 1.302 |
| C8:C9 | 1.418 |
| C9:C10 | 1.410 |
| C10:C11 | 1.371 |
| C11:C12 | 1.408 |
| C12:C13 | 1.375 |
| C13:C14 | 1.416 |
| C14:C5 | 1.444 |
| C14:C9 | 1.408 |

| angle | value (degrees) |
| --- | --- |
| C1-C2-C3 | 107.1 |
| C1-C2-C4 | 107.1 |
| C1-C2-C5 | 110.5 |
| C3-C2-C4 | 111.4 |
| C3-C2-C5 | 110.4 |
| C4-C2-C5 | 110.4 |
| C2-C5-N6 | 114.7 |
| C2-C5-C14 | 123.5 |
| N6-C5-C14 | 121.8 |
| C5-N6-N7 | 122.0 |
| N6-N7-C8 | 118.8 |
| N7-C8-C9 | 124.2 |
| C8-C9-C10 | 121.5 |
| C8-C9-C14 | 117.3 |